Bond dissociation enthalpy by substituent, computed (isolated molecules, 298.15 K, from a machine-learned potential, ±2 kJ/mol):

substituent	molecule	product	bond dissociation enthalpy (kJ/mol)
dimethylamino	CN(C)c1cccs1 (2-dimethylaminothiophene)	CN(C)c1c[c]cs1 + [H]	480
methoxy	COc1cccs1 (2-methoxythiophene)	COc1c[c]cs1 + [H]	481
hydroxy	Oc1cccs1 (2-hydroxythiophene)	Oc1c[c]cs1 + [H]	481
benzyl	c1ccc(Cc2cccs2)cc1 (2-benzylthiophene)	[c]1csc(Cc2ccccc2)c1 + [H]	482
acetoxy	CC(=O)Oc1cccs1 (2-acetoxythiophene)	CC(=O)Oc1c[c]cs1 + [H]	482
tert-butyl	CC(C)(C)c1cccs1 (2-tert-butylthiophene)	CC(C)(C)c1c[c]cs1 + [H]	482
cyclopropyl	c1csc(C2CC2)c1 (2-cyclopropylthiophene)	[c]1csc(C2CC2)c1 + [H]	482
ethyl	CCc1cccs1 (2-ethylthiophene)	CCc1c[c]cs1 + [H]	482
bromo	Brc1cccs1 (2-bromothiophene)	Brc1c[c]cs1 + [H]	483
hydroxymethyl	OCc1cccs1 (2-hydroxymethylthiophene)	OCc1c[c]cs1 + [H]	483
H	c1ccsc1 (thiophene)	[c]1ccsc1 + [H]	483
carbamoyl	NC(=O)c1cccs1 (2-carbamoylthiophene)	NC(=O)c1c[c]cs1 + [H]	484
acetyl	CC(=O)c1cccs1 (2-acetylthiophene)	CC(=O)c1c[c]cs1 + [H]	484
ethynyl	C#Cc1cccs1 (2-ethynylthiophene)	C#Cc1c[c]cs1 + [H]	484
formyl	O=Cc1cccs1 (2-formylthiophene)	O=Cc1c[c]cs1 + [H]	485
carboxy	O=C(O)c1cccs1 (2-carboxythiophene)	O=C(O)c1c[c]cs1 + [H]	485
methoxycarbonyl	COC(=O)c1cccs1 (2-methoxycarbonylthiophene)	COC(=O)c1c[c]cs1 + [H]	485
methylsulfonyl	CS(=O)(=O)c1cccs1 (2-methylsulfonylthiophene)	CS(=O)(=O)c1c[c]cs1 + [H]	485
nitro	O=[N+]([O-])c1cccs1 (2-nitrothiophene)	O=[N+]([O-])c1c[c]cs1 + [H]	486
cyano	N#Cc1cccs1 (2-cyanothiophene)	N#Cc1c[c]cs1 + [H]	487

substituent	molecule	product	bond dissociation enthalpy (kJ/mol)
isopropenyl	C=C(C)CNC(=O)CS(C)=O	[CH2]C(=C)C + CS(=O)CC([NH])=O	357
acetamido	CC(=O)NCNC(=O)CS(C)=O	[CH2]NC(C)=O + CS(=O)CC([NH])=O	396
methoxycarbonyl	COC(=O)CNC(=O)CS(C)=O	[CH2]C(=O)OC + CS(=O)CC([NH])=O	401
H	CNC(=O)CS(C)=O	[CH3] + CS(=O)CC([NH])=O	408
ethyl	CCCNC(=O)CS(C)=O	[CH2]CC + CS(=O)CC([NH])=O	415
allyl	C=CCCNC(=O)CS(C)=O	[CH2]CC=C + CS(=O)CC([NH])=O	417
carboxymethyl	CS(=O)CC(=O)NCCC(=O)O	CS(=O)CC([NH])=O + [CH2]CC(=O)O	419
trifluoromethoxy	CS(=O)CC(=O)NCOC(F)(F)F	CS(=O)CC([NH])=O + [CH2]OC(F)(F)F	422

substituent	molecule	product	bond dissociation enthalpy (kJ/mol)
amino	Nc1ccc(C(F)(F)F)o1	Nc1c[c]c(C(F)(F)F)o1 + [H]	505
hydroxy	Oc1ccc(C(F)(F)F)o1	Oc1c[c]c(C(F)(F)F)o1 + [H]	506
mercapto	FC(F)(F)c1ccc(S)o1	FC(F)(F)c1[c]cc(S)o1 + [H]	506
bromo	FC(F)(F)c1ccc(Br)o1	FC(F)(F)c1[c]cc(Br)o1 + [H]	507
H	FC(F)(F)c1ccco1 (2-trifluoromethylfuran)	FC(F)(F)c1[c]cco1 + [H]	507
fluoro	Fc1ccc(C(F)(F)F)o1	Fc1c[c]c(C(F)(F)F)o1 + [H]	507
methoxycarbonyl	COC(=O)c1ccc(C(F)(F)F)o1	COC(=O)c1c[c]c(C(F)(F)F)o1 + [H]	508
cyano	N#Cc1ccc(C(F)(F)F)o1	N#Cc1c[c]c(C(F)(F)F)o1 + [H]	510